**Reaction energies (calculated, isolated molecules, 298.15 K, machine-learned potential, ±3 kJ/mol)**

reaction,heat of reaction (kJ/mol),ΔG (kJ/mol)
COOCS(C)=O + hydrogen ([H][H]) → methanol (CO) + CS(=O)CO,-301.6,-313.8
COOCS(C)=O + chlorine (ClCl) → COOC(Cl)S(C)=O + hydrogen chloride (Cl),-127.8,-123.0
COOCS(C)=O + chlorine (ClCl) → COOCS(=O)CCl + hydrogen chloride (Cl),-101.8,-98.1
CC(=O)Nc1coc(S(C)(=O)=O)n1 + water (O) → acetic acid (CC(=O)O) + CS(=O)(=O)c1nc(N)co1,16.6,9.7
CC(=O)Nc1coc(S(C)(=O)=O)n1 + chlorine (ClCl) → CC(=O)Nc1coc(S(=O)(=O)CCl)n1 + hydrogen chloride (Cl),-91.1,-87.9
CC(=O)Nc1coc(S(C)(=O)=O)n1 + chlorine (ClCl) → CC(=O)Nc1nc(S(C)(=O)=O)oc1Cl + hydrogen chloride (Cl),-81.9,-79.4
CC(=O)Nc1coc(S(C)(=O)=O)n1 + nitric acid (O[N+](=O)[O-]) → CC(=O)Nc1nc(S(C)(=O)=O)oc1[N+](=O)[O-] + water (O),-77.0,-68.5
CSc1cnc(N)nc1 + chlorine (ClCl) → CSc1cnc(N)nc1Cl + hydrogen chloride (Cl),-128.4,-125.3
CSc1cnc(N)nc1 + hydrogen peroxide (OO) → CS(=O)c1cnc(N)nc1 + water (O),-206.7,-199.7
CSc1cnc(N)nc1 + nitric acid (O[N+](=O)[O-]) → CSc1cnc(N)nc1[N+](=O)[O-] + water (O),-108.7,-103.3
CSc1cnc(N)nc1 + chlorine (ClCl) → Nc1ncc(SCCl)cn1 + hydrogen chloride (Cl),-114.8,-111.6